**Enthalpies of homolysis (computed, isolated molecules, 298.15 K, some bonds left out, ±0.5 kcal/mol)**

C#CCNC(=O)C(CBr)[N+](=O)[O-]

bond: radicals formed, enthalpy of homolysis (kcal/mol)
C-Br: C#CCNC(=O)C([CH2])[N+](=O)[O-] + [Br], 70.0
C-C: C#CCN[C]=O + O=[N+]([O-])[CH]CBr, 81.9
C-H: C#C[CH]NC(=O)C(CBr)[N+](=O)[O-] + [H], 83.2
C-C: C#CCNC(=O)[CH][N+](=O)[O-] + [CH2]Br, 84.6
C-N: C#C[CH2] + [NH]C(=O)C(CBr)[N+](=O)[O-], 86.0
C-H: C#CCNC(=O)[C](CBr)[N+](=O)[O-] + [H], 92.1
C-H: C#CCNC(=O)C([CH]Br)[N+](=O)[O-] + [H], 99.4
C-N: C#CC[NH] + O=[C]C(CBr)[N+](=O)[O-], 100.8
N-H: C#CC[N]C(=O)C(CBr)[N+](=O)[O-] + [H], 110.8
C-C: [C]#C + [CH2]NC(=O)C(CBr)[N+](=O)[O-], 115.9
C-H: [C]#CCNC(=O)C(CBr)[N+](=O)[O-] + [H], 134.1

CCc1nc(OC)co1

C-O: CCc1nc([O])co1 + [CH3], 57.6
C-C: [CH3] + [CH2]c1nc(OC)co1, 75.0
C-H: C[CH]c1nc(OC)co1 + [H], 84.7
C-H: [CH2]Oc1coc(CC)n1 + [H], 98.0
C-H: [CH2]Cc1nc(OC)co1 + [H], 102.4
C-O: CCc1n[c]co1 + C[O], 106.7
C-C: [CH2]C + COc1co[c]n1, 112.1
C-H: CCc1nc(OC)[c]o1 + [H], 121.0

CCCC(C)CC(=O)OC

C-C: C[CH]CCC + [CH2]C(=O)OC, 84.4
C-O: CCCC(C)CC([O])=O + [CH3], 87.3
C-C: [CH2]CC + C[CH]CC(=O)OC, 87.7
C-C: [CH2]C + [CH2]C(C)CC(=O)OC, 88.3
C-C: CCC[CH]CC(=O)OC + [CH3], 88.9
C-C: [CH3] + [CH2]CC(C)CC(=O)OC, 89.0
C-C: [CH2]C(C)CCC + CO[C]=O, 94.1
C-H: CCCC(C)[CH]C(=O)OC + [H], 94.2
C-H: CCC[C](C)CC(=O)OC + [H], 97.0
C-H: C[CH]CC(C)CC(=O)OC + [H], 98.3
C-H: CC[CH]C(C)CC(=O)OC + [H], 99.1
C-H: [CH2]OC(=O)CC(C)CCC + [H], 99.3
C-O: CCCC(C)C[C]=O + C[O], 100.3
C-H: [CH2]CCC(C)CC(=O)OC + [H], 101.2
C-H: [CH2]C(CCC)CC(=O)OC + [H], 101.6